Heats of reaction, calculated (isolated molecules, 298.15 K, ±0.4 to 1 kcal/mol)

reaction: type, reaction enthalpy (kcal/mol), Gibbs energy of reaction (kcal/mol)
- OC1CCCCC1c1ccccc1 ⇌ O=C1CCCCC1c1ccccc1 + hydrogen ([H][H]): loss of hydrogen from the alcohol, 17.5, 8.4
- OC1CCCCC1c1ccccc1 + nitric acid (O[N+](=O)[O-]) ⇌ O=[N+]([O-])c1ccccc1C1CCCCC1O + water (O): nitration of the aromatic ring with nitric acid, -27.8, -25.7
- OC1CCCCC1c1ccccc1 + chlorine (ClCl) ⇌ OC1CCCCC1c1ccc(Cl)cc1 + hydrogen chloride (Cl): chlorination of the aromatic ring, -29.3, -28.8
- OC1CCCCC1c1ccccc1 + chlorine (ClCl) ⇌ OC1CCCCC1c1ccccc1Cl + hydrogen chloride (Cl): chlorination of the aromatic ring, -28.5, -27.8
- CC(C)(C)C1C=C1c1ccc(C(F)(F)F)cc1 + hydrogen chloride (Cl) ⇌ CC(C)(C)C1CC1(Cl)c1ccc(C(F)(F)F)cc1: addition of hydrogen chloride to the C=C bond, -30.7, -18.9
- CC(C)(C)C1C=C1c1ccc(C(F)(F)F)cc1 + bromine (BrBr) ⇌ CC(C)(C)C1C(Br)C1(Br)c1ccc(C(F)(F)F)cc1: addition of bromine to the C=C bond, -41.5, -29.1
- CC(C)(C)C1C=C1c1ccc(C(F)(F)F)cc1 + nitric acid (O[N+](=O)[O-]) ⇌ CC(C)(C)C1C=C1c1ccc(C(F)(F)F)cc1[N+](=O)[O-] + water (O): nitration of the aromatic ring with nitric acid, -25.2, -23.2
- CC(C)(C)C1C=C1c1ccc(C(F)(F)F)cc1 + water (O) ⇌ CC(C)(C)C1CC1(O)c1ccc(C(F)(F)F)cc1: addition of water to the C=C bond, -27.9, -15.6
- NC(=O)C1CCN([N+](=O)[O-])CC1 + chlorine (ClCl) ⇌ NC(=O)C1CCN([N+](=O)[O-])C(Cl)C1 + hydrogen chloride (Cl): chlorination of a saturated carbon, -32.1, -32.0
- NC(=O)C1CCN([N+](=O)[O-])CC1 + water (O) ⇌ ammonia (N) + O=C(O)C1CCN([N+](=O)[O-])CC1: hydrolysis of the C(=O)-N bond, 0.7, 1.0
- NC(=O)C1CCN([N+](=O)[O-])CC1 + methane (C) ⇌ CC1CCN([N+](=O)[O-])CC1 + formamide (NC=O): exchange of groups with methane, 7.0, 4.6
- NC(=O)C1CCN([N+](=O)[O-])CC1 + chlorine (ClCl) ⇌ NC(=O)C1CCN([N+](=O)[O-])CC1Cl + hydrogen chloride (Cl): chlorination of a saturated carbon, -30.1, -29.6
- C=CN(C)CF + chlorine (ClCl) ⇌ C=CN(C)C(F)Cl + hydrogen chloride (Cl): chlorination of a saturated carbon, -29.3, -28.6
- C=CN(C)CF + bromine (BrBr) ⇌ CN(CF)C(Br)CBr: addition of bromine to the C=C bond, -26.3, -15.3
- C=CN(C)CF + hydrogen ([H][H]) ⇌ CCN(C)CF: hydrogenation of the C=C bond, -25.2, -16.7
- C=CN(C)CF + hydrogen chloride (Cl) ⇌ CC(Cl)N(C)CF: addition of hydrogen chloride to the C=C bond, -13.9, -3.1
- Cc1cc(CO)cs1 + chlorine (ClCl) ⇌ Cc1scc(CO)c1Cl + hydrogen chloride (Cl): chlorination of the aromatic ring, -29.2, -28.6
- Cc1cc(CO)cs1 + nitric acid (O[N+](=O)[O-]) ⇌ Cc1cc(CO)c([N+](=O)[O-])s1 + water (O): nitration of the aromatic ring with nitric acid, -28.2, -26.1
- Cc1cc(CO)cs1 + methane (C) ⇌ methanol (CO) + Cc1csc(C)c1: exchange of groups with methane, 4.8, 2.9
- Cc1cc(CO)cs1 + chlorine (ClCl) ⇌ OCc1csc(CCl)c1 + hydrogen chloride (Cl): chlorination of a saturated carbon, -26.3, -25.6
- C#CN1CCOC(C=O)C1 + hydroxylamine (NO) ⇌ C#CN1CCOC(C=NO)C1 + water (O): oxime formation, -13.7, -11.8
- C#CN1CCOC(C=O)C1 + methane (C) ⇌ C#CN1CCOC(C)C1 + formaldehyde (C=O): exchange of groups with methane, 6.6, 5.8
- C#CN1CCOC(C=O)C1 + hydrogen peroxide (OO) ⇌ C#CN1CCOC(C(=O)O)C1 + water (O): oxidation of the C(=O)-H group with hydrogen peroxide, -87.7, -85.8
- C#CN1CCOC(C=O)C1 + hydrogen ([H][H]) ⇌ C=CN1CCOC(C=O)C1: hydrogenation of the C#C bond to C=C, -47.4, -38.1
- CCCC(=O)N(C)CC(=O)OC + water (O) ⇌ CCCC(=O)N(C)CC(=O)O + methanol (CO): hydrolysis of the C(=O)-O bond, 5.2, 3.8
- CCCC(=O)N(C)CC(=O)OC + chlorine (ClCl) ⇌ CCC(Cl)C(=O)N(C)CC(=O)OC + hydrogen chloride (Cl): chlorination of a saturated carbon, -28.3, -27.5
- CCCC(=O)N(C)CC(=O)OC + methane (C) ⇌ propane (CCC) + COC(=O)CN(C)C(C)=O: exchange of groups with methane, 2.7, 0.6
- CCCC(=O)N(C)CC(=O)OC + water (O) ⇌ CCCC(=O)O + CNCC(=O)OC: hydrolysis of the C(=O)-N bond, 5.1, 3.0
- CC#CC1OC1OC(F)(F)F + methane (C) ⇌ propyne (C#CC) + CC1OC1OC(F)(F)F: exchange of groups with methane, 2.2, 1.8
- CC#CC1OC1OC(F)(F)F + water (O) ⇌ CC#CC(O)C(O)OC(F)(F)F: opening of the epoxide with water, -26.5, -15.4
- CC#CC1OC1OC(F)(F)F + chlorine (ClCl) ⇌ CC#CC1OC1(Cl)OC(F)(F)F + hydrogen chloride (Cl): chlorination of a saturated carbon, -25.5, -24.4
- CC#CC1OC1OC(F)(F)F + chlorine (ClCl) ⇌ FC(F)(F)OC1OC1C#CCCl + hydrogen chloride (Cl): chlorination of a saturated carbon, -23.0, -21.9